Calculated enthalpies of homolysis (gas phase, 298.15 K, from a machine-learned potential, ±1.8 kJ/mol)

Clc1conc1Cl

bond: radicals formed, enthalpy of homolysis (kJ/mol)
C-H: Clc1[c]onc1Cl + [H] (hydrogen atom), 503
C-Cl: [Cl] (chlorine atom) + Clc1[c]con1, 423
C-Cl: Clc1[c]noc1 + [Cl] (chlorine atom), 413

Clc1nc(Br)no1

C-Cl: [Cl] (chlorine atom) + Brc1n[c]on1, 415
C-Br: Clc1n[c]no1 + [Br] (bromine atom), 351